Calculated conformers (gas phase, atoms numbered as in the SMILES, hydrogens last, machine-learned potential, ±0.4 kJ/mol)

OB(O)[C@@H]1CC[C@@H]2CC[C@H]2C1:

{"conformer": "1", "shape": "H12-O1-B2-O3 1°; O1-B2-O3-H13 179°; O1-B2-C4-C5 -27°; B2 on C4 axial; C8 on C7 equatorial; C9 on C10 equatorial", "energy_above_the_lowest_kj_per_mol": 0.00}
{"conformer": "2", "shape": "H12-O1-B2-O3 -179°; O1-B2-O3-H13 180°; O1-B2-C4-C5 -20°; B2 on C4 axial; C8 on C7 equatorial; C9 on C10 equatorial", "energy_above_the_lowest_kj_per_mol": 9.49}

OB(O)[C@@H]1CC[C@H]2CC[C@H]2C1:

{"conformer": "1", "shape": "H12-O1-B2-O3 0°; O1-B2-O3-H13 -180°; O1-B2-C4-C5 -177°", "energy_above_the_lowest_kj_per_mol": 0.00}
{"conformer": "2", "shape": "H12-O1-B2-O3 179°; O1-B2-O3-H13 -180°; O1-B2-C4-C5 149°", "energy_above_the_lowest_kj_per_mol": 10.15}
{"conformer": "3", "shape": "H12-O1-B2-O3 -1°; O1-B2-O3-H13 -179°; O1-B2-C4-C5 160°", "energy_above_the_lowest_kj_per_mol": 10.79}
{"conformer": "4", "shape": "H12-O1-B2-O3 180°; O1-B2-O3-H13 -179°; O1-B2-C4-C5 168°", "energy_above_the_lowest_kj_per_mol": 20.61}
{"conformer": "5", "shape": "H12-O1-B2-O3 -1°; O1-B2-O3-H13 0°; O1-B2-C4-C5 137°", "energy_above_the_lowest_kj_per_mol": 23.97}

O=CCc1cccc(-c2ccco2)c1:

{"conformer": "1", "shape": "O1-C2-C3-C4 126°; C2-C3-C4-C5 -79°; C7-C8-C9-C10 -3°", "energy_above_the_lowest_kj_per_mol": 0.00}
{"conformer": "2", "shape": "O1-C2-C3-C4 -121°; C2-C3-C4-C5 -105°; C7-C8-C9-C10 178°", "energy_above_the_lowest_kj_per_mol": 0.10}
{"conformer": "3", "shape": "O1-C2-C3-C4 -123°; C2-C3-C4-C5 74°; C7-C8-C9-C10 179°", "energy_above_the_lowest_kj_per_mol": 0.48}
{"conformer": "4", "shape": "O1-C2-C3-C4 124°; C2-C3-C4-C5 101°; C7-C8-C9-C10 0°", "energy_above_the_lowest_kj_per_mol": 0.59}

O=[N+]([O-])CC(F)F:

{"conformer": "1", "shape": "O1-N2-C4-C5 48°; N2-C4-C5-F6 -177°", "energy_above_the_lowest_kj_per_mol": 0.00}
{"conformer": "2", "shape": "O1-N2-C4-C5 90°; N2-C4-C5-F6 60°", "energy_above_the_lowest_kj_per_mol": 10.75}

10
O=[N+]([O-])CC(F)F conformer 1, 0.00 kJ/mol
O 0.69 1.06 1.55
N -0.19 0.24 1.36
O -0.77 -0.40 2.21
C -0.62 0.04 -0.06
C 0.60 -0.15 -0.94
F 0.16 -0.27 -2.21
F 1.22 -1.30 -0.60
H -1.25 -0.83 -0.09
H -1.15 0.94 -0.35
H 1.31 0.67 -0.87

10
O=[N+]([O-])CC(F)F conformer 2, 10.75 kJ/mol
O 1.53 -0.48 1.47
N 1.33 -0.11 0.33
O 2.05 0.62 -0.33
C 0.07 -0.56 -0.32
C -1.06 0.42 -0.06
F -0.74 1.64 -0.55
F -1.27 0.55 1.27
H -0.19 -1.53 0.11
H 0.25 -0.63 -1.39
H -1.98 0.08 -0.52

C=C(C)C(=N)Cc1ccncc1:

{"conformer": "1", "shape": "C1-C2-C4-N5 -180°; C2-C4-C6-C7 180°; C4-C6-C7-C8 90°", "energy_above_the_lowest_kj_per_mol": 0.00}
{"conformer": "2", "shape": "C1-C2-C4-N5 179°; C2-C4-C6-C7 75°; C4-C6-C7-C8 50°", "energy_above_the_lowest_kj_per_mol": 2.82}
{"conformer": "3", "shape": "C1-C2-C4-N5 180°; C2-C4-C6-C7 72°; C4-C6-C7-C8 37°", "energy_above_the_lowest_kj_per_mol": 3.22}
{"conformer": "4", "shape": "C1-C2-C4-N5 41°; C2-C4-C6-C7 62°; C4-C6-C7-C8 51°", "energy_above_the_lowest_kj_per_mol": 9.21}

CN(C)[C@@H]1C[C@H](C(F)(F)F)CO1:

{"conformer": "1", "shape": "C1-N2-C4-C5 67°; C5-C6-C7-F8 -177°", "energy_above_the_lowest_kj_per_mol": 0.00}
{"conformer": "2", "shape": "C1-N2-C4-C5 -168°; C5-C6-C7-F8 -179°", "energy_above_the_lowest_kj_per_mol": 0.50}
{"conformer": "3", "shape": "C1-N2-C4-C5 -68°; C5-C6-C7-F8 -178°", "energy_above_the_lowest_kj_per_mol": 4.10}
{"conformer": "4", "shape": "C1-N2-C4-C5 -68°; C5-C6-C7-F8 -174°", "energy_above_the_lowest_kj_per_mol": 4.38}
{"conformer": "5", "shape": "C1-N2-C4-C5 56°; C5-C6-C7-F8 -59°", "energy_above_the_lowest_kj_per_mol": 11.89}